Computed reaction energies (isolated molecules, 298.15 K, machine-learned potential, ±0.7 kcal/mol)

{"reaction": "C=Cc1nc(CC)sc1[N+](=O)[O-] + O (water) ⇌ C=Cc1csc(CC)n1 + O[N+](=O)[O-] (nitric acid)", "heat_of_reaction_kcal_per_mol": 24.4}